Proton affinities of O=C(C[N+](=O)[O-])OCCl (computed, isolated molecules, 298.15 K, ±0.5 kcal/mol)

ion formed	atom	proton affinity (kcal/mol)
O=[N+]([O-])CC(=[OH+])OCCl	O	186.7